**Enthalpies of homolysis, calculated (gas phase, 298.15 K, from a machine-learned potential, ±0.4 kcal/mol)**

**[N-]=[N+]=NCCl**

bond,radicals formed,enthalpy of homolysis (kcal/mol)
C-N,[N]=[N+]=[N-] + [CH2]Cl,69.7
C-Cl,[CH2]N=[N+]=[N-] + [Cl] (chlorine atom),75.1
C-H,[N-]=[N+]=N[CH]Cl + [H] (hydrogen atom),90.8

**[N-]=[N+]=NCN**

bond,radicals formed,enthalpy of homolysis (kcal/mol)
C-N,[N]=[N+]=[N-] + [CH2]N,68.1
C-N,[CH2]N=[N+]=[N-] + [NH2] (amino radical),80.5
C-H,[N-]=[N+]=N[CH]N + [H] (hydrogen atom),89.6
N-H,[N-]=[N+]=NC[NH] + [H] (hydrogen atom),102.1

**[N-]=[N+]=NCOc1ccccc1**

bond,radicals formed,enthalpy of homolysis (kcal/mol)
C-N,[N]=[N+]=[N-] + [CH2]Oc1ccccc1,72.2
C-O,[CH2]N=[N+]=[N-] + [O]c1ccccc1 (phenoxy radical),60.6
C-O,[N-]=[N+]=NC[O] + [c]1ccccc1 (phenyl radical),100.9
C-H,[N-]=[N+]=N[CH]Oc1ccccc1 + [H] (hydrogen atom),91.8
C-H,[N-]=[N+]=NCOc1[c]cccc1 + [H] (hydrogen atom),113.0
C-H,[N-]=[N+]=NCOc1c[c]ccc1 + [H] (hydrogen atom),112.6
C-H,[N-]=[N+]=NCOc1cc[c]cc1 + [H] (hydrogen atom),113.7